Bonds broken and formed (computed, isolated molecules, 298.15 K, bond dissociation enthalpies in kcal/mol, ±0.5 kcal/mol):

C#CC(C)(C)CF + C -> CCF + C#CC(C)C; broken C-C in C#CC(C)(C)CF 78.8, C-H in C 104.7; formed C-C in CCF 92.8, C-H in C#CC(C)C 86.5; ΔH 183.5 - 179.3 = 4.2 kcal/mol